Geometry, computed (isolated molecules, Å, at the energy minimum)

34
C13H17NOS2
C -2.862 -2.614 -2.021
C -1.482 -2.258 -2.030
H -0.047 1.171 -1.029
N -0.840 -1.873 -0.845
C 2.317 -0.846 0.862
C 0.954 3.231 1.562
H -0.882 0.347 1.085
H 1.205 2.505 3.589
H 0.355 0.187 3.099
C 0.808 -0.961 0.667
H -4.308 -3.255 -3.542
H 0.407 -1.670 1.397
C 0.172 2.861 0.308
C 0.509 1.441 -0.128
H -0.901 2.941 0.512
H 2.023 3.182 1.347
C 0.615 2.277 2.699
S 2.572 0.347 2.216
H 0.393 3.557 -0.501
H -1.407 -1.856 -0.016
H 0.731 4.254 1.866
C 0.806 0.811 2.324
C 0.452 -1.442 -0.730
O 1.223 -1.412 -1.670
C 0.205 0.424 0.971
C -3.314 -2.949 -3.263
H 2.759 -1.802 1.129
H 2.790 -0.488 -0.048
H 1.568 1.392 -0.388
H 0.094 -2.122 -3.552
H -3.480 -2.618 -1.135
H -0.435 2.412 2.977
C -0.921 -2.335 -3.277
S -2.078 -2.837 -4.435
SMILES: O=C(Nc1ccsc1)[C@H]1CS[C@H]2CCCC[C@H]21

34
C13H17NOS2
H 0.551 -2.101 -2.259
C 0.470 -0.203 -1.235
H -1.943 1.070 -2.234
C 0.350 1.194 3.059
H 2.275 -1.027 -0.368
H -1.130 0.644 -0.073
C 0.875 2.937 4.477
S -0.644 2.421 5.063
H 0.803 0.821 -1.430
C 0.518 -2.057 0.372
H 1.386 3.758 4.949
H 0.704 -2.319 1.412
H -0.139 0.368 -3.902
H -1.607 0.545 3.828
C -2.001 0.022 -1.924
H -0.289 -0.380 1.901
N 0.480 0.267 2.015
C 1.260 -0.786 -0.051
C -0.751 1.198 3.876
C 1.297 2.203 3.406
H -2.431 -0.628 -3.925
C -0.996 -0.167 -0.790
H 1.717 -0.915 -2.823
H -3.012 -0.136 -1.545
H 2.221 2.358 2.878
H 0.817 -2.898 -0.249
O 2.353 1.062 0.984
C 1.431 0.268 1.037
S -1.263 -1.735 0.128
H -1.880 -1.913 -2.859
C -0.290 -0.675 -3.606
C -1.724 -0.865 -3.129
C 0.684 -1.042 -2.495
H -0.095 -1.287 -4.487
SMILES: O=C(Nc1ccsc1)[C@H]1CS[C@@H]2CCCC[C@@H]21

37
C13H18N2O2S2
C -0.236 0.132 -0.806
C 1.120 -1.138 0.771
N 1.728 -1.109 2.006
C -0.340 1.605 -1.223
C -2.137 -1.146 -1.916
C -1.062 3.902 -0.879
C 2.470 -3.472 2.139
C -2.257 1.039 -2.871
H -2.302 0.107 -0.150
S 3.379 -4.456 3.208
C -0.991 1.840 -2.591
C 2.399 -2.185 2.600
S -1.369 3.628 -2.653
N 0.586 0.077 0.398
H -0.092 4.380 -0.750
H -1.834 4.557 -0.482
H 2.045 -3.868 1.236
H -0.605 2.552 0.741
H -3.203 -1.368 -1.799
O -1.937 -0.325 -3.054
H -1.447 -1.408 0.067
H -1.619 -2.074 -2.149
H 0.321 -0.406 -1.573
H 0.310 0.688 1.148
H -3.000 1.180 -2.081
H 3.154 -1.061 4.357
O 1.071 -2.129 0.068
H 4.254 -3.300 5.168
C 3.672 -3.156 4.274
C 3.093 -2.004 3.833
H -2.109 2.193 -0.110
H -2.700 1.397 -3.800
H 1.895 -0.209 2.417
H 0.688 1.975 -1.294
C -1.077 2.520 -0.244
H -0.281 1.613 -3.386
C -1.585 -0.570 -0.617
SMILES: O=C(Nc1ccsc1)N[C@H]1CCOC[C@H]2SCC[C@H]21

37
C13H18N2O2S2
C -1.687 -1.130 -0.399
H 5.103 1.469 -5.134
H 0.663 1.755 -4.203
H -2.897 -2.476 3.193
C 3.830 0.921 -3.433
N 1.940 0.539 -1.924
H -0.453 -2.619 0.616
H -0.038 -0.671 2.069
C -0.703 1.153 3.914
C 2.436 1.011 -3.145
O -0.246 1.154 -2.172
H 2.630 0.276 -1.243
C -0.875 -0.018 1.786
H -1.388 -1.159 -1.447
H -1.653 -3.277 -0.495
N 0.426 0.170 -0.228
H -1.409 2.037 2.087
H 0.337 1.763 2.104
C -2.123 -2.131 2.509
S 2.745 1.980 -5.479
C 4.134 1.413 -4.668
H 1.073 -0.529 0.102
S -2.110 0.028 4.174
H 4.562 0.508 -2.754
C -1.479 -2.496 0.242
C -0.624 1.350 2.411
H -1.449 0.959 -0.039
C -0.945 0.040 0.258
H -2.760 -0.936 -0.391
C -2.119 -0.605 2.457
O -2.408 -2.759 1.280
H 0.207 0.701 4.305
H -3.029 -0.256 1.966
C 1.720 1.569 -4.169
C 0.636 0.654 -1.501
H -1.153 -2.466 2.900
H -0.895 2.078 4.452
SMILES: O=C(Nc1ccsc1)N[C@H]1CCOC[C@H]2SCC[C@@H]21

39
C14H16F4N2O2S
C -1.838 0.240 2.833
C 2.354 -0.389 -1.078
H 1.338 -1.517 0.479
H 0.530 0.777 -3.817
H -0.079 -0.386 1.081
C 0.235 -0.917 -1.387
N -0.072 -1.668 -2.583
H -0.990 -1.363 -2.891
C 1.188 0.298 -1.828
H -3.532 0.733 -0.020
H 1.252 0.256 4.393
H 1.884 0.634 2.033
O -2.105 -0.482 -1.340
C -2.001 0.162 1.469
C 1.432 -1.514 -0.604
F -0.283 2.124 -1.974
H 2.266 0.438 -3.719
S -3.193 1.013 3.549
H -0.533 -1.319 3.498
C -1.080 -0.580 -0.683
H 1.834 -1.948 -3.401
H 0.592 -1.538 -4.575
N -0.997 -0.381 0.651
H 0.436 1.553 3.494
O 1.223 0.009 2.342
H 1.696 -2.513 -0.943
C -3.233 0.719 1.013
H 3.176 -0.678 -1.731
C -3.973 1.218 2.044
C -0.717 -0.260 3.698
F 2.906 0.348 -0.043
C 1.285 0.151 -3.343
H -1.025 -0.189 4.742
F 0.721 1.863 -0.094
F 1.824 2.555 -1.809
C 0.860 1.710 -1.417
C 0.605 0.476 3.541
C 0.949 -1.329 -3.570
H -4.937 1.694 1.990
SMILES: O=C(Nc1ccsc1CCO)[C@]12C[C@H](F)[C@@]1(C(F)(F)F)CCN2

39
C14H16F4N2O2S
H 0.129 -0.777 -0.842
O 1.977 -0.094 1.620
C -0.495 2.123 -1.682
H 1.473 1.600 -2.011
C -0.578 3.093 -0.502
C 2.126 2.404 0.416
H 3.049 1.996 0.811
C 0.521 -2.306 0.508
H -1.375 1.482 -1.712
N 0.697 1.292 -1.444
H 1.270 2.512 2.426
O -1.045 -1.608 -2.267
H -1.588 3.451 -0.310
F 1.054 4.313 1.561
H -1.435 -3.650 -2.222
C -1.853 -2.710 -1.857
C 1.129 2.945 1.438
H -0.417 2.633 -2.640
C -1.130 1.673 1.497
C 1.277 0.014 0.627
C -0.589 -3.086 0.303
C 1.229 -4.265 1.506
H 2.497 -2.510 1.478
H 1.821 -4.998 2.026
H -2.866 -2.597 -2.250
C -0.023 2.280 0.672
F -1.977 0.955 0.737
C 1.052 1.373 -0.034
H -2.669 -3.397 -0.011
H -0.842 -1.695 -3.199
C -1.888 -2.709 -0.340
H 2.314 3.134 -0.369
C 1.566 -2.978 1.208
F -1.854 2.632 2.090
H 0.055 3.963 -0.668
H -2.180 -1.710 -0.005
N 0.592 -0.988 0.034
F -0.684 0.867 2.458
S -0.340 -4.658 0.950
SMILES: O=C(Nc1ccsc1CCO)[C@]12C[C@@H](F)[C@@]1(C(F)(F)F)CCN2